**Effects of one substituent, calculated (gas phase, 298.15 K, ±1.8 kJ/mol)**

Bond dissociation enthalpy

substituent: molecule; product; bond dissociation enthalpy (kJ/mol)
ethynyl: C#Cc1cocc1[N+](=O)[O-]; C#Cc1[c]occ1[N+](=O)[O-] + [H]; 509.2
dimethylamino: CN(C)c1cocc1[N+](=O)[O-]; CN(C)c1[c]occ1[N+](=O)[O-] + [H]; 493.9
H: O=[N+]([O-])c1ccoc1; O=[N+]([O-])c1c[c]oc1 + [H]; 506.0
methylsulfonyl: CS(=O)(=O)c1cocc1[N+](=O)[O-]; CS(=O)(=O)c1[c]occ1[N+](=O)[O-] + [H]; 515.2
tert-butyl: CC(C)(C)c1cocc1[N+](=O)[O-]; CC(C)(C)c1[c]occ1[N+](=O)[O-] + [H]; 502.3
carboxy: O=C(O)c1cocc1[N+](=O)[O-]; O=C(O)c1[c]occ1[N+](=O)[O-] + [H]; 514.5
aminomethyl: NCc1cocc1[N+](=O)[O-]; NCc1[c]occ1[N+](=O)[O-] + [H]; 506.1
methylthio: CSc1cocc1[N+](=O)[O-]; CSc1[c]occ1[N+](=O)[O-] + [H]; 509.2
acetyl: CC(=O)c1cocc1[N+](=O)[O-]; CC(=O)c1[c]occ1[N+](=O)[O-] + [H]; 510.0
nitro: O=[N+]([O-])c1cocc1[N+](=O)[O-]; O=[N+]([O-])c1[c]occ1[N+](=O)[O-] + [H]; 515.5
acetamido: CC(=O)Nc1cocc1[N+](=O)[O-]; CC(=O)Nc1[c]occ1[N+](=O)[O-] + [H]; 511.7
hydroxymethyl: O=[N+]([O-])c1cocc1CO; O=[N+]([O-])c1co[c]c1CO + [H]; 507.2

ethynyl: C#CCC(C)N; C#CC[CH]N + [CH3]; 351.7
H: CC(C)N; [CH3] + C[CH]N; 347.9
phenyl: CC(N)Cc1ccccc1; [CH3] + N[CH]Cc1ccccc1; 350.2
bromo: CC(N)CBr; [CH3] + N[CH]CBr; 326.4
benzyl: CC(N)CCc1ccccc1; [CH3] + N[CH]CCc1ccccc1; 348.0
nitro: CC(N)C[N+](=O)[O-]; [CH3] + N[CH]C[N+](=O)[O-]; 335.2
hydroxymethyl: CC(N)CCO; [CH3] + N[CH]CCO; 355.7
aminomethyl: CC(N)CCN; [CH3] + N[CH]CCN; 349.1
acetoxy: CC(=O)OCC(C)N; CC(=O)OC[CH]N + [CH3]; 339.2
cyclopropyl: CC(N)CC1CC1; [CH3] + N[CH]CC1CC1; 348.1
carbamoyl: CC(N)CC(N)=O; [CH3] + N[CH]CC(N)=O; 348.7
formyl: CC(N)CC=O; [CH3] + N[CH]CC=O; 348.2

Deprotonation enthalpy

substituent: molecule; product; deprotonation enthalpy (kJ/mol)
methoxy: COCC(N)O; COCC([NH-])O; 1605.0
cyanomethyl: N#CCCC(N)O; N#CCCC([NH-])O; 1561.3
methoxycarbonyl: COC(=O)CC(N)O; COC(=O)CC([NH-])O; 1587.2
2-thienyl: NC(O)Cc1cccs1; [NH-]C(O)Cc1cccs1; 1580.6
acetyl: CC(=O)CC(N)O; CC(=O)CC([NH-])O; 1579.7
hydroxy: NC(O)CO; [NH-]C(O)CO; 1562.4
chloro: NC(O)CCl; [NH-]C(O)CCl; 1573.2
4-pyridyl: NC(O)Cc1ccncc1; [NH-]C(O)Cc1ccncc1; 1568.3
methylsulfonyl: CS(=O)(=O)CC(N)O; CS(=O)(=O)CC([NH-])O; 1541.8
methylthio: CSCC(N)O; CSCC([NH-])O; 1575.1
4-fluorophenyl: NC(O)Cc1ccc(F)cc1; [NH-]C(O)Cc1ccc(F)cc1; 1568.8
methyl: CCC(N)O; CCC([NH-])O; 1602.8